Relaxed molecules: calculated positions (nm); atoms in no particular order

{"atoms": ["C", "H", "H", "H", "F", "C", "O", "C", "H", "H", "F", "H", "H", "O", "C", "F", "C"],
 "positions": [[-0.0347, -0.0055, -0.0371], [-0.1072, 0.006, 0.0444], [0.0522, -0.3, 0.0747], [-0.0306, -0.1734, 0.1681], [0.1535, 0.0781, 0.1673], [-0.1143, -0.0223, -0.1657], [0.0445, -0.1204, -0.0172], [0.0542, 0.1173, -0.0441], [-0.1313, -0.1275, -0.1948], [0.1453, 0.0928, -0.0983], [-0.0162, 0.21, 0.1601], [-0.112, -0.2499, 0.0295], [0.002, 0.197, -0.0967], [-0.1552, 0.0693, -0.2322], [-0.0157, -0.2156, 0.0685], [0.1738, 0.2747, 0.0816], [0.0919, 0.1696, 0.0917]]}

Bonds of each atom but hydrogen, with their lengths:
C1: H2 0.1097, C6 0.1522, O7 0.1410, C8 0.1518
F5: C17 0.1337
C6: C1 0.1522, H9 0.1105, O14 0.1204
O7: C1 0.1410, C15 0.1415
C8: C1 0.1518, H10 0.1088, H13 0.1088, C17 0.1503
F11: C17 0.1342
O14: C6 0.1204
C15: H3 0.1085, H4 0.1092, O7 0.1415, H12 0.1094
F16: C17 0.1336
C17: F5 0.1337, C8 0.1503, F11 0.1342, F16 0.1336

Double bond: C6=O14

SMILES: CO[C@H](C=O)CC(F)(F)F

Atoms in the order of the SMILES: C15, O7, C1, C6, O14, C8, C17, F11, F16, F5

---

{"atoms": ["H", "H", "H", "O", "H", "C", "N", "C", "H", "N", "H", "C", "C", "H", "C", "H", "C", "O", "C", "C", "C"],
 "positions": [[0.3075, -0.1617, 0.0543], [-0.1817, 0.2457, 0.1174], [0.044, 0.4155, -0.074], [-0.2622, 0.2102, -0.0708], [-0.2237, 0.2921, -0.1032], [-0.0162, -0.2351, -0.017], [0.0392, 0.2321, -0.0413], [-0.0679, -0.1064, -0.0188], [-0.08, -0.3201, -0.0365], [0.2172, -0.4947, 0.0142], [0.2143, 0.068, 0.0493], [0.2028, -0.1453, 0.0333], [-0.1833, 0.1695, 0.0391], [-0.2301, 0.0804, 0.08], [0.1507, -0.0172, 0.0307], [-0.1726, -0.0916, -0.0411], [0.1733, -0.3876, 0.012], [-0.025, 0.3571, -0.0415], [-0.0405, 0.1402, -0.0003], [0.0149, 0.0036, 0.0047], [0.1193, -0.2548, 0.0094]]}

Bonds of each atom but hydrogen, with their lengths:
O4: H5 0.0961, C13 0.1413
C6: C8 0.1387, H9 0.1081, C21 0.1394
N7: O18 0.1405, C19 0.1284
C8: C6 0.1387, H16 0.1081, C20 0.1397
N10: C17 0.1158
C12: H1 0.1080, C15 0.1383, C21 0.1398
C13: H2 0.1093, O4 0.1413, H14 0.1086, C19 0.1510
C15: H11 0.1079, C12 0.1383, C20 0.1398
C17: N10 0.1158, C21 0.1434
O18: H3 0.0961, N7 0.1405
C19: N7 0.1284, C13 0.1510, C20 0.1475
C20: C8 0.1397, C15 0.1398, C19 0.1475
C21: C6 0.1394, C12 0.1398, C17 0.1434

Double bond: N7=C19
Triple bond: N10#C17
Aromatic bonds: C6:C8, C6:C21, C8:C20, C12:C15, C12:C21, C15:C20

SMILES: N#Cc1ccc(/C(CO)=N/O)cc1

Atoms in the order of the SMILES: N10, C17, C21, C12, C15, C20, C19, C13, O4, N7, O18, C8, C6

---

{"atoms": ["H", "O", "H", "H", "H", "C", "O", "H", "C", "C", "C", "C", "H", "H", "H", "H", "C", "O", "C", "H", "H", "C", "C", "O", "C", "H", "N", "C", "H"],
 "positions": [[-0.2875, 0.1732, 0.3242], [0.1026, -0.087, -0.0045], [0.2082, -0.245, 0.1716], [-0.0968, -0.0552, -0.0442], [0.1095, 0.1784, 0.4271], [0.0008, -0.0142, -0.0688], [-0.0136, -0.2761, -0.0442], [-0.0533, 0.1885, -0.091], [-0.0861, -0.0163, -0.2865], [0.0144, 0.1308, -0.028], [0.0755, 0.1576, 0.216], [0.083, -0.2217, 0.0017], [0.0345, -0.0009, -0.4617], [0.2892, -0.2692, 0.0175], [-0.0373, -0.1592, -0.4345], [-0.1399, -0.0256, -0.4913], [-0.0556, -0.0521, -0.4286], [0.0236, -0.0302, -0.2085], [-0.1845, 0.1684, 0.2915], [-0.2343, 0.1492, 0.0834], [0.1806, 0.1533, 0.191], [0.197, -0.2879, 0.0723], [-0.0214, 0.1495, 0.1166], [-0.1927, 0.02, -0.2442], [0.0355, 0.1714, 0.3484], [0.1783, -0.3944, 0.0789], [-0.092, 0.1768, 0.3874], [-0.1546, 0.1549, 0.1564], [0.1167, 0.1627, -0.0479]]}

Bonds of each atom but hydrogen, with their lengths:
O2: C6 0.1407, C12 0.1363
C6: O2 0.1407, H4 0.1087, C10 0.1512, O18 0.1424
O7: C12 0.1200
C9: C17 0.1497, O18 0.1353, O24 0.1203
C10: C6 0.1512, H8 0.1090, C23 0.1501, H29 0.1090
C11: H21 0.1081, C23 0.1391, C25 0.1390
C12: O2 0.1363, O7 0.1200, C22 0.1495
C17: C9 0.1497, H13 0.1088, H15 0.1088, H16 0.1084
O18: C6 0.1424, C9 0.1353
C19: H1 0.1082, N27 0.1335, C28 0.1390
C22: H3 0.1087, C12 0.1495, H14 0.1089, H26 0.1083
C23: C10 0.1501, C11 0.1391, C28 0.1391
O24: C9 0.1203
C25: H5 0.1083, C11 0.1390, N27 0.1334
N27: C19 0.1335, C25 0.1334
C28: C19 0.1390, H20 0.1082, C23 0.1391

Double bonds: O7=C12, C9=O24
Aromatic bonds: C11:C23, C11:C25, C19:N27, C19:C28, C23:C28, C25:N27

SMILES: CC(=O)OC(Cc1ccncc1)OC(C)=O

Atoms in the order of the SMILES: C17, C9, O24, O18, C6, C10, C23, C28, C19, N27, C25, C11, O2, C12, C22, O7

---

{"atoms": ["C", "O", "H", "C", "H", "H", "C", "H", "H", "N", "C", "C", "H", "H", "H", "C", "H", "C", "O", "H", "C", "C", "H", "C", "H", "H", "H", "H", "O"],
 "positions": [[-0.1255, 0.0542, 0.1504], [-0.3336, -0.0644, -0.1012], [-0.054, -0.4392, 0.0681], [-0.0182, 0.0309, 0.0453], [-0.0157, 0.2348, -0.023], [0.0522, -0.1696, -0.1471], [0.1459, 0.2234, 0.1219], [0.3501, 0.2543, 0.0285], [0.0522, -0.0417, 0.0865], [-0.2477, 0.0219, 0.0938], [-0.0415, -0.3847, -0.025], [-0.24, -0.0278, -0.0346], [0.1881, 0.1462, 0.1861], [0.1636, 0.1743, -0.1848], [-0.3345, 0.0289, 0.1444], [-0.0933, -0.0276, -0.0751], [0.2219, 0.3622, -0.0293], [-0.0519, -0.1684, -0.1126], [-0.1106, 0.0962, 0.2623], [-0.1161, -0.2051, -0.1933], [0.2435, 0.2626, 0.0089], [0.0549, 0.1602, 0.0144], [0.1037, 0.3017, 0.1843], [0.1781, 0.1537, -0.079], [0.2295, 0.0581, -0.0676], [0.0605, -0.3992, -0.0619], [-0.0832, 0.036, -0.1633], [-0.1118, -0.4233, -0.0993], [-0.0666, -0.2487, 0.0023]]}

Bonds of each atom but hydrogen, with their lengths:
C1: C4 0.1520, N10 0.1385, O19 0.1204
O2: C12 0.1206
C4: C1 0.1520, H9 0.1092, C16 0.1535, C22 0.1517
C7: H13 0.1089, C21 0.1544, C22 0.1544, H23 0.1087
N10: C1 0.1385, C12 0.1379, H15 0.1007
C11: H3 0.1086, H26 0.1094, H28 0.1093, O29 0.1410
C12: O2 0.1206, N10 0.1379, C16 0.1522
C16: C4 0.1535, C12 0.1522, C18 0.1515, H27 0.1092
C18: H6 0.1097, C16 0.1515, H20 0.1095, O29 0.1409
O19: C1 0.1204
C21: C7 0.1544, H8 0.1087, H17 0.1088, C24 0.1545
C22: C4 0.1517, H5 0.1093, C7 0.1544, C24 0.1547
C24: H14 0.1088, C21 0.1545, C22 0.1547, H25 0.1091
O29: C11 0.1410, C18 0.1409

Double bonds: C1=O19, O2=C12

SMILES: COC[C@H]1C(=O)NC(=O)[C@@H]1C1CCC1

Atoms in the order of the SMILES: C11, O29, C18, C16, C12, O2, N10, C1, O19, C4, C22, C24, C21, C7

---

{"atoms": ["N", "H", "N", "N", "H", "C", "H", "H", "C", "H", "H", "O", "H"],
 "positions": [[-0.1813, 0.1051, 0.0028], [-0.2208, 0.0618, -0.0795], [0.0468, 0.0231, -0.0471], [0.1298, -0.1873, 0.0031], [0.1587, -0.2473, 0.0784], [-0.0415, 0.1351, -0.0157], [-0.1916, 0.0408, 0.0803], [-0.0044, 0.1802, 0.0758], [0.0633, -0.0746, 0.0479], [-0.0305, 0.207, -0.0966], [0.0508, -0.0066, -0.1431], [0.0209, -0.0639, 0.1614], [0.1998, -0.1733, -0.0676]]}

Bonds of each atom but hydrogen, with their lengths:
N1: H2 0.1010, C6 0.1442, H7 0.1012
N3: C6 0.1460, C9 0.1373, H11 0.1006
N4: H5 0.1005, C9 0.1383, H13 0.1005
C6: N1 0.1442, N3 0.1460, H8 0.1085, H10 0.1088
C9: N3 0.1373, N4 0.1383, O12 0.1216
O12: C9 0.1216

Double bond: C9=O12

SMILES: NCNC(N)=O

Atoms in the order of the SMILES: N1, C6, N3, C9, N4, O12

---

{"atoms": ["P", "H", "H", "C", "N", "H", "H", "C", "H", "Br", "H", "C", "H", "H", "C", "C", "C", "H", "C"],
 "positions": [[-0.1801, 0.0001, -0.0202], [0.2914, 0.0779, -0.0483], [-0.1404, -0.1204, -0.2276], [-0.0052, -0.0325, 0.0327], [0.0912, 0.0378, -0.0291], [0.3627, -0.0845, 0.1269], [-0.0672, 0.0417, -0.2337], [0.0279, -0.1252, 0.1318], [-0.1763, 0.2127, 0.0976], [-0.1041, -0.2264, 0.2213], [-0.0863, 0.2236, -0.0557], [-0.1751, 0.1832, -0.0072], [-0.2646, 0.2235, -0.0547], [-0.2432, 0.0208, -0.2521], [0.2183, 0.0185, 0.005], [0.1607, -0.1457, 0.1677], [-0.1539, -0.0156, -0.2014], [0.1857, -0.2174, 0.2445], [0.2582, -0.0722, 0.1027]]}

Bonds of each atom but hydrogen, with their lengths:
P1: C4 0.1856, C12 0.1836, C17 0.1838
C4: P1 0.1856, N5 0.1344, C8 0.1397
N5: C4 0.1344, C15 0.1330
C8: C4 0.1397, Br10 0.1889, C16 0.1391
Br10: C8 0.1889
C12: P1 0.1836, H9 0.1089, H11 0.1089, H13 0.1090
C15: H2 0.1082, N5 0.1330, C19 0.1392
C16: C8 0.1391, H18 0.1080, C19 0.1383
C17: P1 0.1838, H3 0.1089, H7 0.1088, H14 0.1089
C19: H6 0.1080, C15 0.1392, C16 0.1383

Aromatic bonds: C4:N5, C4:C8, N5:C15, C8:C16, C15:C19, C16:C19

SMILES: CP(C)c1ncccc1Br

Atoms in the order of the SMILES: C17, P1, C12, C4, N5, C15, C19, C16, C8, Br10